**Conformers (computed, gas phase, atoms numbered as in the SMILES, hydrogens last, ±0.004 eV)**

**O=C(COC(F)(F)F)Nc1ncc(/C=C\OC(F)(F)F)nn1**

| conformer | shape | energy above the lowest (eV) |
| --- | --- | --- |
| 1 | O1-C2-C3-O4 1°; C2-C3-O4-C5 -180°; C3-O4-C5-F6 61°; O1-C2-N9-C10 179°; C2-N9-C10-N11 -180° | 0.000 |
| 2 | O1-C2-C3-O4 0°; C2-C3-O4-C5 98°; C3-O4-C5-F6 68°; O1-C2-N9-C10 -180°; C2-N9-C10-N11 -2° | 0.010 |
| 3 | O1-C2-C3-O4 -180°; C2-C3-O4-C5 -179°; C3-O4-C5-F6 -61°; O1-C2-N9-C10 -1°; C2-N9-C10-N11 -11° | 0.012 |
| 4 | O1-C2-C3-O4 -1°; C2-C3-O4-C5 178°; C3-O4-C5-F6 179°; O1-C2-N9-C10 -180°; C2-N9-C10-N11 1° | 0.014 |
| 5 | O1-C2-C3-O4 -178°; C2-C3-O4-C5 -179°; C3-O4-C5-F6 60°; O1-C2-N9-C10 2°; C2-N9-C10-N11 167° | 0.052 |

**C/N=C(\CF)Cc1ccc(N)cc1**

| conformer | shape | energy above the lowest (eV) |
| --- | --- | --- |
| 1 | N2-C3-C4-F5 165°; N2-C3-C6-C7 105°; C3-C6-C7-C8 109°; C9-C10-N11-H23 27° | 0.000 |
| 2 | N2-C3-C4-F5 58°; N2-C3-C6-C7 119°; C3-C6-C7-C8 115°; C9-C10-N11-H23 26° | 0.030 |
| 3 | N2-C3-C4-F5 -73°; N2-C3-C6-C7 -114°; C3-C6-C7-C8 -115°; C9-C10-N11-H23 27° | 0.064 |

**CN(C)NC(=S)NS(C)(=O)=O**

| conformer | shape | energy above the lowest (eV) |
| --- | --- | --- |
| 1 | C1-N2-N4-C5 -139°; N2-N4-C5-S6 -165°; N4-C5-N7-S8 -165°; C5-N7-S8-C9 -72° | 0.000 |
| 2 | C1-N2-N4-C5 125°; N2-N4-C5-S6 175°; N4-C5-N7-S8 -162°; C5-N7-S8-C9 -73° | 0.008 |
| 3 | C1-N2-N4-C5 -88°; N2-N4-C5-S6 -2°; N4-C5-N7-S8 33°; C5-N7-S8-C9 60°; hydrogen bond N4-H···O11 2.02 Å | 0.080 |
| 4 | C1-N2-N4-C5 66°; N2-N4-C5-S6 -1°; N4-C5-N7-S8 -33°; C5-N7-S8-C9 -61°; hydrogen bond N4-H···O10 1.99 Å | 0.100 |
| 5 | C1-N2-N4-C5 -142°; N2-N4-C5-S6 -157°; N4-C5-N7-S8 45°; C5-N7-S8-C9 -110° | 0.113 |

**CN(C)CC(C)(C)c1cncnn1**

| conformer | shape | energy above the lowest (eV) |
| --- | --- | --- |
| 1 | C1-N2-C4-C5 -125°; N2-C4-C5-C6 65°; C4-C5-C8-C9 95° | 0.000 |
| 2 | C1-N2-C4-C5 -123°; N2-C4-C5-C6 -58°; C4-C5-C8-C9 -121° | 0.057 |
| 3 | C1-N2-C4-C5 171°; N2-C4-C5-C6 -149°; C4-C5-C8-C9 -50° | 0.059 |
| 4 | C1-N2-C4-C5 -168°; N2-C4-C5-C6 46°; C4-C5-C8-C9 -55° | 0.060 |
| 5 | C1-N2-C4-C5 -121°; N2-C4-C5-C6 -59°; C4-C5-C8-C9 0° | 0.111 |